# Calculated proton affinity by substituent (isolated molecules, 298.15 K, ±2 kJ/mol)

substituent	molecule	product	proton affinity (kJ/mol)
cyanomethyl	N#CCC(=O)CC=O	N#CCC(=[OH+])CC=O	791.1
hydroxy	O=CCC(=O)O	O=CCC(O)=[OH+]	822.1
hydroxymethyl	O=CCC(=O)CO	O=CCC(=[OH+])CO	831.0
dihydroxyboryl	O=CCC(=O)B(O)O	O=CCC(=[OH+])B(O)O	834.8
methylthio	CSC(=O)CC=O	CSC(=[OH+])CC=O	853.5
trimethylsilyl	C[Si](C)(C)C(=O)CC=O	C[Si](C)(C)C(=[OH+])CC=O	869.5
dimethylphosphino	CP(C)C(=O)CC=O	CP(C)C(=[OH+])CC=O	870.8
4-fluorophenyl	O=CCC(=O)c1ccc(F)cc1	O=CCC(=[OH+])c1ccc(F)cc1	872.7
amino	NC(=O)CC=O	NC(=[OH+])CC=O	874.7
acetamido	CC(=O)NC(=O)CC=O	CC(=O)NC(=[OH+])CC=O	881.8
4-methoxyphenyl	COc1ccc(C(=O)CC=O)cc1	COc1ccc(C(=[OH+])CC=O)cc1	909.1
4-aminophenyl	Nc1ccc(C(=O)CC=O)cc1	Nc1ccc(C(=[OH+])CC=O)cc1	930.8